Bond dissociation enthalpy by substituent (computed, gas phase, 298.15 K, from a machine-learned potential, ±2 kJ/mol)

substituent: molecule, product, bond dissociation enthalpy (kJ/mol)
- cyanomethyl: N#CCCc1cccc(Cl)c1, N#CC[CH]c1cccc(Cl)c1 + [H], 375
- isopropenyl: C=C(C)Cc1cccc(Cl)c1, C=C(C)[CH]c1cccc(Cl)c1 + [H], 345
- 2-oxopropyl: CC(=O)CCc1cccc(Cl)c1, CC(=O)C[CH]c1cccc(Cl)c1 + [H], 370
- allyl: C=CCCc1cccc(Cl)c1, C=CC[CH]c1cccc(Cl)c1 + [H], 368
- aminomethyl: NCCc1cccc(Cl)c1, NC[CH]c1cccc(Cl)c1 + [H], 374
- chloromethyl: ClCCc1cccc(Cl)c1, ClC[CH]c1cccc(Cl)c1 + [H], 370
- fluoromethyl: FCCc1cccc(Cl)c1, FC[CH]c1cccc(Cl)c1 + [H], 376
- 4-chlorophenyl: Clc1ccc(Cc2cccc(Cl)c2)cc1, Clc1ccc([CH]c2cccc(Cl)c2)cc1 + [H], 347
- H: Cc1cccc(Cl)c1, [CH2]c1cccc(Cl)c1 + [H], 376

- hydroxymethyl: CNS(=O)(=O)c1cccc(CO)c1, [CH3] + [NH]S(=O)(=O)c1cccc(CO)c1, 369
- acetoxy: CNS(=O)(=O)c1cccc(OC(C)=O)c1, [CH3] + CC(=O)Oc1cccc(S([NH])(=O)=O)c1, 376
- nitro: CNS(=O)(=O)c1cccc([N+](=O)[O-])c1, [CH3] + [NH]S(=O)(=O)c1cccc([N+](=O)[O-])c1, 371
- H: CNS(=O)(=O)c1ccccc1, [CH3] + [NH]S(=O)(=O)c1ccccc1, 370
- methoxy: CNS(=O)(=O)c1cccc(OC)c1, [CH3] + COc1cccc(S([NH])(=O)=O)c1, 370
- phenyl: CNS(=O)(=O)c1cccc(-c2ccccc2)c1, [CH3] + [NH]S(=O)(=O)c1cccc(-c2ccccc2)c1, 371
- hydroxy: CNS(=O)(=O)c1cccc(O)c1, [CH3] + [NH]S(=O)(=O)c1cccc(O)c1, 381
- trifluoromethyl: CNS(=O)(=O)c1cccc(C(F)(F)F)c1, [CH3] + [NH]S(=O)(=O)c1cccc(C(F)(F)F)c1, 372
- vinyl: C=Cc1cccc(S(=O)(=O)NC)c1, C=Cc1cccc(S([NH])(=O)=O)c1 + [CH3], 381
- isopropyl: CNS(=O)(=O)c1cccc(C(C)C)c1, [CH3] + CC(C)c1cccc(S([NH])(=O)=O)c1, 380
- methoxycarbonyl: CNS(=O)(=O)c1cccc(C(=O)OC)c1, [CH3] + COC(=O)c1cccc(S([NH])(=O)=O)c1, 371
- cyano: CNS(=O)(=O)c1cccc(C#N)c1, [CH3] + N#Cc1cccc(S([NH])(=O)=O)c1, 370
- dimethylamino: CNS(=O)(=O)c1cccc(N(C)C)c1, [CH3] + CN(C)c1cccc(S([NH])(=O)=O)c1, 370
- aminomethyl: CNS(=O)(=O)c1cccc(CN)c1, [CH3] + [NH]S(=O)(=O)c1cccc(CN)c1, 372
- tert-butyl: CNS(=O)(=O)c1cccc(C(C)(C)C)c1, [CH3] + CC(C)(C)c1cccc(S([NH])(=O)=O)c1, 371
- cyclopropyl: CNS(=O)(=O)c1cccc(C2CC2)c1, [CH3] + [NH]S(=O)(=O)c1cccc(C2CC2)c1, 371
- fluoro: CNS(=O)(=O)c1cccc(F)c1, [CH3] + [NH]S(=O)(=O)c1cccc(F)c1, 372
- bromo: CNS(=O)(=O)c1cccc(Br)c1, [CH3] + [NH]S(=O)(=O)c1cccc(Br)c1, 372
- acetyl: CNS(=O)(=O)c1cccc(C(C)=O)c1, [CH3] + CC(=O)c1cccc(S([NH])(=O)=O)c1, 371
- formyl: CNS(=O)(=O)c1cccc(C=O)c1, [CH3] + [NH]S(=O)(=O)c1cccc(C=O)c1, 381

- 4-methylphenyl: Cc1ccc(C(CO)Cc2cccs2)cc1, [CH2]C(Cc1cccs1)c1ccc(C)cc1 + [OH], 397
- isopropyl: CC(C)C(CO)Cc1cccs1, [CH2]C(Cc1cccs1)C(C)C + [OH], 392
- cyclobutyl: OCC(Cc1cccs1)C1CCC1, [OH] + [CH2]C(Cc1cccs1)C1CCC1, 396
- H: OCCCc1cccs1, [OH] + [CH2]CCc1cccs1, 397
- acetyl: CC(=O)C(CO)Cc1cccs1, [CH2]C(Cc1cccs1)C(C)=O + [OH], 402
- dimethylphosphino: CP(C)C(CO)Cc1cccs1, [CH2]C(Cc1cccs1)P(C)C + [OH], 386